Bond strengths (computed, isolated molecules, 298.15 K, ±0.018 eV)

NCC(=O)CBr

bond,radicals formed,bond dissociation enthalpy (eV)
C-Br,[CH2]C(=O)CN + [Br] (bromine atom),2.703
C-H,N[CH]C(=O)CBr + [H] (hydrogen atom),3.263
C-C,[CH2]N + O=[C]CBr,3.313
C-N,[NH2] (amino radical) + [CH2]C(=O)CBr,3.468
C-C,NC[C]=O + [CH2]Br,3.491
C-H,NCC(=O)[CH]Br + [H] (hydrogen atom),3.942
N-H,[NH]CC(=O)CBr + [H] (hydrogen atom),4.364

NCC(=O)CC1CC1

bond,radicals formed,bond dissociation enthalpy (eV)
C-H,N[CH]C(=O)CC1CC1 + [H] (hydrogen atom),3.306
C-C,[CH2]N + O=[C]CC1CC1,3.327
C-C,NC[C]=O + [CH2]C1CC1,3.472
C-N,[NH2] (amino radical) + [CH2]C(=O)CC1CC1,3.491
C-H,NCC(=O)[CH]C1CC1 + [H] (hydrogen atom),3.804
C-C,[CH2]C(=O)CN + [CH]1CC1,4.005
N-H,[NH]CC(=O)CC1CC1 + [H] (hydrogen atom),4.337
C-H,NCC(=O)C[C]1CC1 + [H] (hydrogen atom),4.598
C-H,NCC(=O)CC1[CH]C1 + [H] (hydrogen atom),4.709

NCC(=O)CCl

bond,radicals formed,bond dissociation enthalpy (eV)
C-H,N[CH]C(=O)CCl + [H] (hydrogen atom),3.198
C-Cl,[CH2]C(=O)CN + [Cl] (chlorine atom),3.268
C-C,[CH2]N + O=[C]CCl,3.323
C-C,NC[C]=O + [CH2]Cl,3.411
C-N,[NH2] (amino radical) + [CH2]C(=O)CCl,3.437
C-H,NCC(=O)[CH]Cl + [H] (hydrogen atom),3.885
N-H,[NH]CC(=O)CCl + [H] (hydrogen atom),4.342

NCC(=O)CF

bond,radicals formed,bond dissociation enthalpy (eV)
C-H,N[CH]C(=O)CF + [H] (hydrogen atom),3.233
C-C,[CH2]N + O=[C]CF,3.409
C-N,[NH2] (amino radical) + [CH2]C(=O)CF,3.450
C-C,NC[C]=O + [CH2]F,3.586
C-H,NCC(=O)[CH]F + [H] (hydrogen atom),3.953
N-H,[NH]CC(=O)CF + [H] (hydrogen atom),4.363
C-F,[CH2]C(=O)CN + [F] (fluorine atom),4.520